## Isomers of C11H11N3OS (calculated, isolated molecules, 298.15 K, ±1.1 kJ/mol)

isomer: relative enthalpy (kJ/mol)
C[S@@](=O)C[C@](N)(C#N)c1ccc(C#N)cc1: 0
C[S@@](=O)C[C@@](N)(C#N)c1ccc(C#N)cc1: 4